# Bonds broken and formed (calculated, isolated molecules, 298.15 K, bond dissociation enthalpies in kJ/mol, machine-learned potential, ±2 kJ/mol)

CC(C)(C)C1NC1[N+](=O)[O-] + water, O → CC(C)(O)C1NC1[N+](=O)[O-] + methane, C
Broken: C-C in CC(C)(C)C1NC1[N+](=O)[O-] 356.3, O-H in water, O 496.4
Formed: C-O in CC(C)(O)C1NC1[N+](=O)[O-] 400.1, C-H in methane, C 438.0
ΔH = 852.7 - 838.1 = 14.6 kJ/mol

CC1NC1CC(=O)O + hydrogen chloride, Cl → O=C(O)Cl + CC1NC1C
Broken: C-C in CC1NC1CC(=O)O 376.8, Cl-H in hydrogen chloride, Cl 431.1
Formed: C-Cl in O=C(O)Cl 352.0, C-H in CC1NC1C 409.7
ΔH = 807.9 - 761.7 = 46.2 kJ/mol

CN(C)C1NC1c1ccc(Cl)cc1 + hydrogen, [H][H] → Clc1ccc(C2CN2)cc1 + dimethylamine, CNC
Broken: C-N in CN(C)C1NC1c1ccc(Cl)cc1 371.4, H-H in hydrogen, [H][H] 435.4
Formed: C-H in Clc1ccc(C2CN2)cc1 439.0, N-H in dimethylamine, CNC 392.6
ΔH = 806.8 - 831.6 = -24.8 kJ/mol